**Acidities (calculated, isolated molecules, 298.15 K, from a machine-learned potential, ±0.6 kcal/mol)**

CC(=O)NCS(=O)(=O)NCS(C)(=O)=O:

ion formed: atom; deprotonation enthalpy (kcal/mol)
- CC(=O)NCS(=O)(=O)[N-]CS(C)(=O)=O: N; 323.4
- CC(=O)[N-]CS(=O)(=O)NCS(C)(=O)=O: N; 331.3
- CC(=O)NCS(=O)(=O)N[CH-]S(C)(=O)=O: C; 342.9
- [CH2-]C(=O)NCS(=O)(=O)NCS(C)(=O)=O: C; 348.5
- CC(=O)N[CH-]S(=O)(=O)NCS(C)(=O)=O: C; 349.7
- [CH2-]S(=O)(=O)CNS(=O)(=O)CNC(C)=O: C; 352.4

CC(=O)NCS(=O)(=O)NCc1ccccc1:

- CC(=O)NCS(=O)(=O)[N-]Cc1ccccc1: N; 338.3
- CC(=O)[N-]CS(=O)(=O)NCc1ccccc1: N; 339.5
- [CH2-]C(=O)NCS(=O)(=O)NCc1ccccc1: C; 353.4
- CC(=O)N[CH-]S(=O)(=O)NCc1ccccc1: C; 359.3

CC(=O)OCNS(=O)(=O)CC#N:

- CC(=O)OC[N-]S(=O)(=O)CC#N: N; 329.7
- CC(=O)OCNS(=O)(=O)[CH-]C#N: C; 334.7
- [CH2-]C(=O)OCNS(=O)(=O)CC#N: C; 350.4

CC(=O)OCNS(=O)(=O)CC(=O)O:

- CC(=O)OCNS(=O)(=O)CC(=O)[O-]: O; 320.0
- CC(=O)OC[N-]S(=O)(=O)CC(=O)O: N; 325.2
- CC(=O)OCNS(=O)(=O)[CH-]C(=O)O: C; 335.8
- [CH2-]C(=O)OCNS(=O)(=O)CC(=O)O: C; 348.5

CC(=O)OCNS(=O)(=O)CC(C)(C)C:

- CC(=O)OC[N-]S(=O)(=O)CC(C)(C)C: N; 338.2
- [CH2-]C(=O)OCNS(=O)(=O)CC(C)(C)C: C; 353.2
- CC(=O)OCNS(=O)(=O)[CH-]C(C)(C)C: C; 362.6

CC(=O)OCNS(=O)(=O)CC(C)C:

- CC(=O)OC[N-]S(=O)(=O)CC(C)C: N; 337.7
- [CH2-]C(=O)OCNS(=O)(=O)CC(C)C: C; 352.6
- CC(=O)OCNS(=O)(=O)[CH-]C(C)C: C; 362.4

CC(=O)OCNS(=O)(=O)CC(F)(F)F:

- CC(=O)OC[N-]S(=O)(=O)CC(F)(F)F: N; 329.8
- CC(=O)OCNS(=O)(=O)[CH-]C(F)(F)F: C; 342.7
- [CH2-]C(=O)OCNS(=O)(=O)CC(F)(F)F: C; 347.0

CC(=O)OCNS(=O)(=O)CC(N)=O:

- CC(=O)OC[N-]S(=O)(=O)CC(N)=O: N; 330.6
- CC(=O)OCNS(=O)(=O)[CH-]C(N)=O: C; 339.1
- CC(=O)OCNS(=O)(=O)CC([NH-])=O: N; 341.1
- [CH2-]C(=O)OCNS(=O)(=O)CC(N)=O: C; 354.9